Computed conformers of CC(C)CC(=O)CC(C)(C)C (isolated molecules, atoms numbered as in the SMILES, hydrogens last, machine-learned potential, ±0.1 kcal/mol)

conformer: shape | energy above the lowest (kcal/mol)
- 1: C1-C2-C4-C5 168°; C2-C4-C5-O6 -14°; C4-C5-C7-C8 -104°; C5-C7-C8-C9 176° | 0.00
- 2: C1-C2-C4-C5 67°; C2-C4-C5-O6 18°; C4-C5-C7-C8 -171°; C5-C7-C8-C9 -64° | 0.28
- 3: C1-C2-C4-C5 -72°; C2-C4-C5-O6 -2°; C4-C5-C7-C8 107°; C5-C7-C8-C9 68° | 0.47
- 4: C1-C2-C4-C5 -63°; C2-C4-C5-O6 97°; C4-C5-C7-C8 165°; C5-C7-C8-C9 -57° | 0.88
- 5: C1-C2-C4-C5 62°; C2-C4-C5-O6 -104°; C4-C5-C7-C8 105°; C5-C7-C8-C9 66° | 1.03